# Computed isomers of C13H14O2 (gas phase, 298.15 K, ±0.2 kcal/mol)

isomer	enthalpy above the lowest of these (kcal/mol)
C#CC/C=C(\O)Cc1ccc(OC)cc1	0.0
C#CC/C=C(/O)Cc1ccc(OC)cc1	1.9